Computed reaction thermochemistry (gas phase, 298.15 K, ±0.7 kcal/mol)

reaction: ΔH (kcal/mol) | Gibbs energy of reaction (kcal/mol)
CN(C)C1CC([N+](=O)[O-])CCC1=O + water, O = CN(C)C1CC([N+](=O)[O-])CCC1(O)O: -9.6 | 2.7
CN(C)C1CC([N+](=O)[O-])CCC1=O + methanol, CO = COC1(O)CCC([N+](=O)[O-])CC1N(C)C: -10.9 | 2.8
CN(C)C1CC([N+](=O)[O-])CCC1=O + hydrogen, [H][H] = CN(C)C1CC([N+](=O)[O-])CCC1O: -17.9 | -8.3
CN(C)C1CC([N+](=O)[O-])CCC1=O + 3 hydrogen, [H][H] = CN(C)C1CC(N)CCC1=O + 2 water, O: -103.5 | -100.1